Bond dissociation enthalpies, computed (isolated molecules, 298.15 K, ±0.03 eV)

COc1cc(C(C)C)c(C(C)(C)C)o1:

bond	radicals formed	bond dissociation enthalpy (eV)
C-O	[CH3] + CC(C)c1cc([O])oc1C(C)(C)C	1.859
C-O	C[O] + CC(C)c1c[c]oc1C(C)(C)C	4.694
C-C	COc1c[c]c(C(C)(C)C)o1 + C[CH]C	4.543
C-C	C[CH]c1cc(OC)oc1C(C)(C)C + [CH3]	3.306
C-C	COc1cc(C(C)C)[c]o1 + C[C](C)C	4.664
C-C	COc1cc(C(C)C)c([C](C)C)o1 + [CH3]	3.137
C-H	[CH2]Oc1cc(C(C)C)c(C(C)(C)C)o1 + [H]	4.283
C-H	COc1[c]c(C(C)C)c(C(C)(C)C)o1 + [H]	5.197
C-H	COc1cc([C](C)C)c(C(C)(C)C)o1 + [H]	3.949
C-H	[CH2]C(C)c1cc(OC)oc1C(C)(C)C + [H]	4.405
C-H	[CH2]C(C)(C)c1oc(OC)cc1C(C)C + [H]	4.404

COc1cc(C(F)(F)F)oc1S(C)(=O)=O:

bond	radicals formed	bond dissociation enthalpy (eV)
C-O	[CH3] + CS(=O)(=O)c1oc(C(F)(F)F)cc1[O]	2.752
C-O	C[O] + CS(=O)(=O)c1[c]cc(C(F)(F)F)o1	4.577
C-C	COc1c[c]oc1S(C)(=O)=O + F[C](F)F	4.915
C-F	COc1cc([C](F)F)oc1S(C)(=O)=O + [F]	5.049
C-S	COc1[c]oc(C(F)(F)F)c1 + C[S](=O)=O	3.645
C-S	COc1cc(C(F)(F)F)oc1[S](=O)=O + [CH3]	3.172
C-H	[CH2]Oc1cc(C(F)(F)F)oc1S(C)(=O)=O + [H]	4.287
C-H	COc1[c]c(C(F)(F)F)oc1S(C)(=O)=O + [H]	5.256
C-H	[CH2]S(=O)(=O)c1oc(C(F)(F)F)cc1OC + [H]	4.503

COc1cc(C=O)c(O)o1:

bond	radicals formed	bond dissociation enthalpy (eV)
C-O	[CH3] + [O]c1cc(C=O)c(O)o1	1.804
C-O	C[O] + O=Cc1c[c]oc1O	4.760
C-C	COc1c[c]c(O)o1 + [CH]=O	5.005
C-O	COc1cc(C=O)[c]o1 + [OH]	5.420
C-H	[CH2]Oc1cc(C=O)c(O)o1 + [H]	4.309
C-H	COc1[c]c(C=O)c(O)o1 + [H]	5.198
C-H	COc1cc([C]=O)c(O)o1 + [H]	4.062
O-H	COc1cc(C=O)c([O])o1 + [H]	2.944